**Tautomeric equilibria (calculated, isolated molecules, 298.15 K, ±0.4 kcal/mol)**

tautomer A               tautomer B               ΔH (A to B) (kcal/mol)  ΔG (A to B) (kcal/mol)  B at equilibrium (%)
NCNC(=O)NC(F)F           NCNC(O)=NC(F)F           12.5                    12.4                    <1
NCNC(=O)NC(F)F           NCN=C(O)NC(F)F           12.9                    13.2                    <1
CC(=O)OC(C)c1ccc(Cl)cc1  C=C(O)OC(C)c1ccc(Cl)cc1  25.8                    26.3                    <1
CCc1cc(C=O)[nH]n1        CCC1=CC(=CO)N=N1         23.2                    23.5                    <1
CCc1cc(C=O)[nH]n1        CCc1cc(C=O)n[nH]1        0.5                     0.4                     32
CCc1cc(C=O)[nH]n1        CCC1=CC(C=O)N=N1         30.9                    30.4                    <1
O=C(O)CC1CC=CC(=O)C1     OC(O)=CC1C=CCC(O)=C1     35.7                    35.7                    <1
O=C(O)CC1CC=CC(=O)C1     O=C(O)CC1C=CC=C(O)C1     10.5                    10.6                    <1
O=C(O)CC1CC=CC(=O)C1     O=C(O)CC1C=C(O)C=CC1     11.8                    12.0                    <1
O=C(O)CC1CC=CC(=O)C1     O=C1C=CCC(C=C(O)O)C1     25.6                    25.1                    <1